Acidities of CC(C)c1cccnc1C(=O)O, calculated (isolated molecules, 298.15 K, machine-learned potential, ±0.02 eV)

ion formed: atom; deprotonation enthalpy (eV)
- CC(C)c1cccnc1C(=O)[O-]: O; 14.837